Geometry, calculated (gas phase, Å, at the energy minimum)

51
C16H32N2O
C -1.03 2.21 0.44
H 0.39 -1.93 2.99
H -0.28 0.52 2.26
C 0.48 -1.48 2.00
H 4.39 1.76 -1.92
H 2.10 -0.17 2.60
H 0.71 -0.18 -1.47
H -1.57 -0.76 -2.24
H -2.27 -3.40 0.25
H -1.42 -0.76 2.58
H -1.41 0.97 -1.22
H 2.57 -1.81 2.20
C -2.34 1.93 1.22
H 3.72 0.15 -1.65
C -1.56 -1.53 -0.23
C -1.38 -0.20 0.53
H -3.01 -3.42 -1.82
C 0.65 0.75 -0.91
C 3.48 1.21 -1.70
O 2.17 -1.51 -0.48
H -3.18 -0.95 -1.55
H 1.84 3.31 -1.25
H 0.32 -2.30 1.30
H 3.50 3.64 -0.74
H 2.24 3.40 0.48
C -2.31 -2.76 -2.33
H 3.49 -0.35 0.60
H 0.77 1.55 -1.64
H -3.25 -0.02 1.69
H -0.56 -1.95 -0.39
C 2.60 3.07 -0.49
H -3.13 2.62 0.95
H -3.37 0.47 -0.00
H 2.79 1.36 -2.54
H -1.13 3.05 -0.24
H -2.17 2.03 2.29
C 1.92 -0.99 1.88
H 1.51 1.35 0.97
C -0.76 0.91 -0.34
C -0.65 -0.44 1.88
H -3.23 -2.19 0.75
H 2.60 -2.32 -0.19
C -2.72 0.48 0.88
H -0.22 2.45 1.12
H -2.67 -2.63 -3.35
H -1.34 -3.26 -2.37
N 2.95 1.66 -0.43
C 2.41 -0.52 0.52
C -2.19 -1.41 -1.62
N -2.26 -2.47 0.66
C 1.83 0.84 0.07
SMILES: CC[C@H](N)[C@]12CCC[C@H]1C[C@H](N(C)C)[C@H](O)CCC2

51
C16H32N2O
H 1.47 -0.03 -3.17
C -1.94 -0.70 0.20
H -0.04 3.02 -0.62
C -2.60 1.62 1.25
H 2.15 -0.66 0.27
H 1.95 1.94 -3.51
H -0.23 -2.59 2.43
H 1.43 4.01 -0.70
C -0.51 -0.65 3.29
H 1.03 -2.49 0.52
H -1.91 -2.10 2.36
H 1.28 2.76 0.53
H -3.87 0.09 0.51
H 0.07 -3.11 -1.91
C -2.91 0.14 1.04
H -1.82 1.79 1.99
C 1.69 -1.73 -1.92
H 1.95 -2.25 -2.84
H 2.42 -2.05 -1.17
C 1.56 0.26 0.28
N 1.69 2.07 -1.42
C 0.33 0.09 1.16
H -3.08 -0.35 1.99
C 1.37 2.49 -2.78
O 3.30 -0.01 -2.23
H 2.22 1.00 0.73
C 1.91 -0.24 -2.19
H 3.42 0.92 -1.97
C -0.89 -1.73 2.28
H -2.21 -2.44 -0.89
H 0.16 0.63 -1.33
H 1.57 -0.69 2.74
H -0.31 -1.06 4.28
H -0.45 -1.45 -1.92
C -0.61 -1.14 0.87
H -3.49 2.13 1.60
H -1.31 0.08 3.39
C 0.06 -2.26 0.05
H -2.30 2.10 0.32
N -2.69 -1.90 -0.18
C 0.28 -2.13 -1.47
H -0.27 0.99 1.03
H 1.62 3.55 -2.89
C 1.05 3.01 -0.50
C 0.71 -0.02 2.64
C 1.25 0.68 -1.17
H -1.67 -0.10 -0.68
H 0.99 0.95 3.06
H 0.30 2.37 -3.01
H -0.55 -3.15 0.23
H -3.58 -1.64 -0.58
SMILES: CC[C@H](N)[C@]12CCC[C@H]1C[C@@H](N(C)C)[C@@H](O)CCC2

51
C16H32N2O
C -1.91 -0.49 1.26
C 0.08 -3.20 0.98
H -2.80 1.38 0.62
H 2.35 -0.75 -1.70
O 0.21 1.44 2.12
C -1.68 -1.09 -0.14
H -1.18 2.06 -0.86
H 1.69 0.07 -3.10
H 0.47 0.54 1.86
H -2.25 -0.52 -0.87
N 1.28 -1.10 1.29
H 2.00 3.27 0.50
H -1.09 2.86 1.66
C 1.11 -4.17 1.53
H 1.59 -1.65 2.08
C 0.89 -1.96 -2.79
H 0.63 -5.00 2.05
H 1.80 -3.70 2.23
H 1.71 -4.59 0.71
H 1.52 -2.41 -0.35
H -0.58 -3.73 0.30
C -0.97 4.51 -0.34
H -1.26 -1.90 -2.52
H 1.62 -2.76 -2.65
H -0.60 5.49 -0.62
C 0.71 -2.00 0.27
C -2.07 1.03 1.36
H -1.13 -0.81 1.95
C -0.27 -1.29 -0.71
H -2.84 -0.92 1.63
H 1.51 1.04 0.09
C 1.44 -0.61 -2.29
H 1.54 4.95 0.25
C 1.17 3.97 0.55
H -1.73 4.22 -1.07
H -1.45 4.61 0.64
H -0.52 -3.25 -1.69
H 0.66 -1.93 -3.85
C -0.38 -2.20 -1.95
C -0.32 2.17 -0.19
H -0.47 0.28 -2.09
H 1.31 1.82 -1.46
N 0.13 3.56 -0.38
H -2.50 1.23 2.34
H 0.84 4.02 1.59
C -0.81 1.89 1.25
H -0.56 -2.84 1.80
C 0.78 1.24 -0.70
H -2.14 -2.08 -0.13
H 2.12 -0.66 0.92
C 0.33 -0.03 -1.41
SMILES: CC[C@H](N)[C@]12CCC[C@@H]1C[C@H](N(C)C)[C@H](O)CCC2

51
C16H32N2O
H -1.64 2.17 -2.21
H -1.97 -2.61 1.15
H -0.82 3.98 -0.86
O -0.50 -2.45 3.23
H 0.42 2.89 1.33
H -2.70 -0.38 -1.46
C -1.05 3.08 -0.29
N 1.62 -2.19 1.78
C 1.21 1.08 -2.39
C 2.45 -2.70 0.71
C -1.68 1.96 -1.15
C -0.19 0.98 0.47
H 1.80 0.48 -3.09
H -2.74 -1.79 2.48
H -0.70 -0.46 2.86
H 0.48 -0.74 -1.64
H 0.18 -1.86 0.38
C 0.91 2.41 -3.08
H -3.67 -1.01 0.48
C 2.44 -1.56 2.81
C -0.93 0.64 -0.84
H 1.86 1.24 -1.53
H -2.80 0.33 1.14
C -1.95 -0.51 -0.68
H 1.80 -1.15 3.59
H 1.07 2.59 -0.27
H 3.08 -2.32 3.26
C 0.93 0.07 0.95
H 1.35 0.53 1.85
H 0.31 -2.90 2.93
H -2.73 1.85 -0.89
H -1.47 -1.47 -0.90
C 0.51 -1.36 1.29
H 0.47 3.13 -2.39
H 2.98 -1.91 0.17
H -0.96 0.96 1.25
C 0.19 2.45 0.36
H 3.08 -0.76 2.42
C -2.66 -0.64 0.67
H 1.83 2.85 -3.46
H 3.19 -3.38 1.12
C 0.02 0.20 -1.99
H -1.75 3.38 0.50
H 1.83 -3.25 -0.01
C -2.04 -1.64 1.65
H -1.41 -0.80 -3.08
N -0.77 -0.03 -3.21
H 1.74 0.04 0.22
C -0.68 -1.40 2.30
H 0.22 2.28 -3.91
H -0.15 -0.29 -3.97
SMILES: CC[C@H](N)[C@]12CCC[C@@H]1C[C@@H](N(C)C)[C@H](O)CCC2

22
C7H9F3N2O
C -2.05 -1.85 -0.62
H -2.72 0.57 2.70
H -3.11 -1.61 -0.54
F -0.25 1.69 2.17
N -0.06 -0.49 -0.59
H 4.27 1.03 -0.26
H 4.29 0.91 -2.03
N -1.28 -0.75 -0.08
O 1.66 1.01 -0.01
C 2.38 0.52 -1.14
H -1.77 -1.95 -1.66
H 1.80 0.72 -2.04
H 3.56 2.31 -1.25
C -0.43 0.78 1.22
H 2.51 -0.56 -1.05
F -3.86 0.22 1.10
C 3.71 1.24 -1.17
C -1.53 -0.01 1.03
H -1.85 -2.77 -0.08
F -2.96 -1.37 2.29
C -2.77 -0.10 1.84
C 0.46 0.45 0.18
SMILES: CCOc1nn(C)c(C(F)F)c1F

44
C17H22FN3S
C 0.16 0.10 -1.25
C 2.92 0.99 -1.03
C 1.73 -1.95 -1.76
H 1.43 -2.34 -0.79
C -3.30 1.37 4.85
C 3.25 -1.92 -1.94
C -0.10 0.94 1.02
C 0.60 -1.09 -3.43
S -4.25 -0.62 1.48
H -3.72 1.64 5.81
C -3.39 0.36 2.67
H -5.66 -0.46 3.54
C 2.48 0.34 -2.34
C 3.52 -0.68 -2.81
C 1.22 -0.52 -2.13
H -5.61 0.24 5.09
H -5.10 0.32 1.05
H 3.34 0.24 -0.36
H 3.63 -2.84 -2.38
H -0.55 -0.67 -0.96
H 3.36 -0.93 -3.87
H 1.57 -3.11 -3.67
H -0.40 0.86 -1.82
C 0.96 -2.53 -2.97
H 4.54 -0.31 -2.72
H 3.71 1.72 -1.24
H 1.37 2.50 -0.93
N -5.32 0.29 4.12
C -2.07 0.79 2.45
H 0.09 -3.12 -2.70
C -2.01 1.73 4.51
H 3.74 -1.80 -0.97
H 0.37 1.51 1.82
C -4.02 0.65 3.90
N 0.71 0.70 -0.05
H -1.91 -0.02 0.44
H 2.09 2.09 0.64
C 1.77 1.67 -0.32
C -1.37 0.52 1.20
H 1.11 -0.77 -4.34
H 2.29 1.11 -3.09
F -1.31 2.42 5.42
H -0.46 -0.89 -3.54
N -1.39 1.48 3.40
SMILES: Nc1cc(F)nc(/C=C/N2CC[C@H]3CC[C@@H]4CC[C@]34C2)c1S